## Conformers, computed (isolated molecules, atoms numbered as in the SMILES, hydrogens last, machine-learned potential, ±0.4 kJ/mol)

### O=C(O)C/C(=C/Cc1ccccc1)C1CC1

{"conformer": "1", "shape": "O1-C2-O3-H17 -1°; O1-C2-C4-C5 -7°; C2-C4-C5-C6 110°; C5-C6-C7-C8 114°; C6-C7-C8-C9 -49°", "energy_above_the_lowest_kj_per_mol": 0.0}
{"conformer": "2", "shape": "O1-C2-O3-H17 -1°; O1-C2-C4-C5 -16°; C2-C4-C5-C6 95°; C5-C6-C7-C8 108°; C6-C7-C8-C9 159°", "energy_above_the_lowest_kj_per_mol": 0.2}
{"conformer": "3", "shape": "O1-C2-O3-H17 1°; O1-C2-C4-C5 130°; C2-C4-C5-C6 111°; C5-C6-C7-C8 107°; C6-C7-C8-C9 160°", "energy_above_the_lowest_kj_per_mol": 2.9}
{"conformer": "4", "shape": "O1-C2-O3-H17 1°; O1-C2-C4-C5 9°; C2-C4-C5-C6 -117°; C5-C6-C7-C8 118°; C6-C7-C8-C9 62°", "energy_above_the_lowest_kj_per_mol": 3.3}
{"conformer": "5", "shape": "O1-C2-O3-H17 1°; O1-C2-C4-C5 12°; C2-C4-C5-C6 -99°; C5-C6-C7-C8 118°; C6-C7-C8-C9 -72°", "energy_above_the_lowest_kj_per_mol": 5.5}

### O=C(O)C/C(=C\Cc1ccccc1)C1CC1

{"conformer": "1", "shape": "O1-C2-O3-H17 1°; O1-C2-C4-C5 19°; C2-C4-C5-C6 -95°; C5-C6-C7-C8 122°; C6-C7-C8-C9 -61°", "energy_above_the_lowest_kj_per_mol": 0.0}
{"conformer": "2", "shape": "O1-C2-O3-H17 -1°; O1-C2-C4-C5 -20°; C2-C4-C5-C6 97°; C5-C6-C7-C8 -121°; C6-C7-C8-C9 55°", "energy_above_the_lowest_kj_per_mol": 0.1}
{"conformer": "3", "shape": "O1-C2-O3-H17 -1°; O1-C2-C4-C5 -15°; C2-C4-C5-C6 107°; C5-C6-C7-C8 -113°; C6-C7-C8-C9 49°", "energy_above_the_lowest_kj_per_mol": 1.5}
{"conformer": "4", "shape": "O1-C2-O3-H17 1°; O1-C2-C4-C5 8°; C2-C4-C5-C6 -109°; C5-C6-C7-C8 105°; C6-C7-C8-C9 -38°", "energy_above_the_lowest_kj_per_mol": 1.6}
{"conformer": "5", "shape": "O1-C2-O3-H17 1°; O1-C2-C4-C5 14°; C2-C4-C5-C6 -88°; C5-C6-C7-C8 -124°; C6-C7-C8-C9 53°", "energy_above_the_lowest_kj_per_mol": 4.4}

### O=C(O)C/C=C(/Br)C1CC1

{"conformer": "1", "shape": "O1-C2-O3-H11 0°; O1-C2-C4-C5 11°; C2-C4-C5-C6 -109°; C5-C6-C8-C9 118°", "energy_above_the_lowest_kj_per_mol": 0.0}
{"conformer": "2", "shape": "O1-C2-O3-H11 1°; O1-C2-C4-C5 12°; C2-C4-C5-C6 140°; C5-C6-C8-C9 48°", "energy_above_the_lowest_kj_per_mol": 1.3}
{"conformer": "3", "shape": "O1-C2-O3-H11 0°; O1-C2-C4-C5 -139°; C2-C4-C5-C6 44°; C5-C6-C8-C9 120°", "energy_above_the_lowest_kj_per_mol": 6.0}

19
O=C(O)C/C=C(/Br)C1CC1 conformer 1, 0.0 kJ/mol
O 0.8095 2.2240 -1.1339
C 0.2560 1.4123 -1.8256
O 0.5539 1.2383 -3.1301
C -0.8178 0.4507 -1.3820
C -1.3532 0.7607 -0.0202
C -1.1141 0.0175 1.0592
Br -1.9936 0.4914 2.6830
C -0.2441 -1.1734 1.1688
C 0.9434 -1.1231 2.0900
C 1.1563 -1.1425 0.6066
H 1.2582 1.8665 -3.3334
H -0.3939 -0.5513 -1.4299
H -1.6181 0.4841 -2.1226
H -1.9856 1.6329 0.0726
H -0.7657 -2.1215 1.1338
H 1.1701 -2.0118 2.6572
H 1.1190 -0.1893 2.6025
H 1.5329 -2.0458 0.1504
H 1.4870 -0.2199 0.1535

19
O=C(O)C/C=C(/Br)C1CC1 conformer 2, 1.3 kJ/mol
O 1.0523 1.9814 2.7388
C 0.7545 2.1853 1.5931
O 0.4760 3.4172 1.1191
C 0.6682 1.1528 0.4988
C 0.7106 -0.2395 1.0462
C -0.0388 -1.2422 0.5894
Br 0.0857 -2.9262 1.4759
C -1.0091 -1.2227 -0.5271
C -0.6329 -0.6148 -1.8549
C -0.7666 -2.1020 -1.7219
H 0.5827 4.0227 1.8634
H 1.5204 1.3431 -0.1617
H -0.2250 1.3415 -0.0913
H 1.3756 -0.4063 1.8819
H -2.0430 -1.1268 -0.2209
H -1.3962 -0.0741 -2.3933
H 0.3660 -0.2182 -1.9524
H -1.6217 -2.5853 -2.1673
H 0.1413 -2.6860 -1.7159

19
O=C(O)C/C=C(/Br)C1CC1 conformer 3, 6.0 kJ/mol
O 2.6595 -0.4942 -0.0638
C 1.8032 -0.1944 -0.8529
O 1.3772 -1.0346 -1.8167
C 1.1396 1.1568 -0.9350
C -0.3458 1.1594 -1.1865
C -1.2177 0.3580 -0.5745
Br -3.0503 0.4759 -1.0863
C -0.9317 -0.6728 0.4434
C -1.5508 -0.5575 1.8087
C -0.0783 -0.3371 1.6420
H 1.8935 -1.8437 -1.7119
H 1.6282 1.6782 -1.7601
H 1.4015 1.6928 -0.0247
H -0.7155 1.8651 -1.9168
H -0.8470 -1.6776 0.0489
H -2.1694 0.3085 1.9897
H -1.8859 -1.4688 2.2784
H 0.6098 -1.0909 1.9910
H 0.2800 0.6770 1.7270

### O=C(O)C/C=C(\Br)C1CC1

{"conformer": "1", "shape": "O1-C2-O3-H11 0°; O1-C2-C4-C5 -1°; C2-C4-C5-C6 -169°; C5-C6-C8-C9 -96°", "energy_above_the_lowest_kj_per_mol": 0.0}
{"conformer": "2", "shape": "O1-C2-O3-H11 0°; O1-C2-C4-C5 3°; C2-C4-C5-C6 163°; C5-C6-C8-C9 25°", "energy_above_the_lowest_kj_per_mol": 0.0}
{"conformer": "3", "shape": "O1-C2-O3-H11 0°; O1-C2-C4-C5 2°; C2-C4-C5-C6 -180°; C5-C6-C8-C9 97°", "energy_above_the_lowest_kj_per_mol": 0.2}
{"conformer": "4", "shape": "O1-C2-O3-H11 0°; O1-C2-C4-C5 125°; C2-C4-C5-C6 -119°; C5-C6-C8-C9 -97°", "energy_above_the_lowest_kj_per_mol": 5.5}

19
O=C(O)C/C=C(\Br)C1CC1 conformer 1, 0.0 kJ/mol
O -2.3401 1.8060 -1.1281
C -2.5680 1.4517 -0.0018
O -3.7527 1.6679 0.6028
C -1.6172 0.7339 0.9164
C -0.2984 0.4628 0.2715
C 0.6551 -0.3264 0.7604
Br 0.3907 -1.2011 2.4336
C 1.9555 -0.6346 0.1373
C 2.0981 -1.8932 -0.6770
C 2.1205 -0.5517 -1.3531
H -4.3043 2.1317 -0.0394
H -1.5042 1.3448 1.8156
H -2.0992 -0.1853 1.2535
H -0.1046 0.9596 -0.6704
H 2.8143 -0.3657 0.7373
H 3.0214 -2.4444 -0.5909
H 1.2092 -2.4934 -0.8001
H 3.0640 -0.1826 -1.7235
H 1.2598 -0.2800 -1.9439

19
O=C(O)C/C=C(\Br)C1CC1 conformer 2, 0.0 kJ/mol
O 0.0332 3.0234 -0.8053
C 1.1234 2.5343 -0.9396
O 2.1339 3.1701 -1.5649
C 1.5585 1.1797 -0.4506
C 0.4430 0.4229 0.1897
C 0.4248 -0.8864 0.4271
Br 1.9332 -1.9555 -0.0359
C -0.6803 -1.6602 1.0230
C -2.0940 -1.1633 0.9184
C -1.6584 -2.3519 0.1097
H 1.7842 4.0259 -1.8431
H 1.9889 0.6336 -1.2907
H 2.3864 1.3357 0.2462
H -0.4257 0.9959 0.4875
H -0.4178 -2.1995 1.9230
H -2.7379 -1.3323 1.7673
H -2.2685 -0.2393 0.3900
H -2.0102 -3.3299 0.3982
H -1.5167 -2.2033 -0.9503

19
O=C(O)C/C=C(\Br)C1CC1 conformer 3, 0.2 kJ/mol
O -2.2968 2.0255 1.0014
C -1.5077 2.5560 0.2654
O -1.6729 3.8123 -0.1943
C -0.2352 1.9530 -0.2627
C -0.0384 0.5435 0.1896
C 1.0007 -0.2265 -0.1229
Br 2.3951 0.4781 -1.2152
C 1.2198 -1.6279 0.2797
C 0.8343 -2.7317 -0.6694
C 0.0508 -2.5169 0.5945
H -2.4994 4.1337 0.1867
H -0.2526 2.0289 -1.3519
H 0.5921 2.5927 0.0532
H -0.8039 0.1224 0.8289
H 2.1251 -1.7941 0.8480
H 1.4861 -3.5887 -0.7331
H 0.3693 -2.4326 -1.5967
H 0.1740 -3.2258 1.3982
H -0.9405 -2.1018 0.5006

19
O=C(O)C/C=C(\Br)C1CC1 conformer 4, 5.5 kJ/mol
O 1.2572 1.8589 -2.9586
C 1.0905 1.9458 -1.7728
O 2.1125 2.1140 -0.9037
C -0.2402 1.8976 -1.0648
C -0.2640 0.8460 -0.0004
C -1.0765 -0.2074 0.0680
Br -2.4321 -0.4959 -1.2386
C -1.0500 -1.2585 1.1040
C -0.3128 -2.5406 0.8209
C 0.2200 -1.5749 1.8412
H 2.9173 2.1372 -1.4361
H -1.0091 1.7343 -1.8122
H -0.3948 2.8781 -0.6077
H 0.4628 0.9452 0.7959
H -1.9734 -1.3632 1.6577
H -0.7575 -3.4620 1.1628
H 0.2089 -2.5993 -0.1225
H 0.1317 -1.8331 2.8850
H 1.1096 -1.0220 1.5817

### O=C(O)C/C=C(/CO)C1CC1

{"conformer": "1", "shape": "O1-C2-O3-H12 0°; O1-C2-C4-C5 8°; C2-C4-C5-C6 -109°; C5-C6-C7-O8 -5°; C6-C7-O8-H18 -65°", "energy_above_the_lowest_kj_per_mol": 0.0}
{"conformer": "2", "shape": "O1-C2-O3-H12 0°; O1-C2-C4-C5 0°; C2-C4-C5-C6 -133°; C5-C6-C7-O8 -113°; C6-C7-O8-H18 60°", "energy_above_the_lowest_kj_per_mol": 0.0}
{"conformer": "3", "shape": "O1-C2-O3-H12 0°; O1-C2-C4-C5 -5°; C2-C4-C5-C6 107°; C5-C6-C7-O8 100°; C6-C7-O8-H18 -55°", "energy_above_the_lowest_kj_per_mol": 0.4}
{"conformer": "4", "shape": "O1-C2-O3-H12 -1°; O1-C2-C4-C5 108°; C2-C4-C5-C6 -110°; C5-C6-C7-O8 -2°; C6-C7-O8-H18 -68°", "energy_above_the_lowest_kj_per_mol": 0.5}
{"conformer": "5", "shape": "O1-C2-O3-H12 -1°; O1-C2-C4-C5 111°; C2-C4-C5-C6 -115°; C5-C6-C7-O8 -116°; C6-C7-O8-H18 59°", "energy_above_the_lowest_kj_per_mol": 3.2}

### O=C(O)C/C=C(\CO)C1CC1

{"conformer": "1", "shape": "O1-C2-O3-H12 0°; O1-C2-C4-C5 69°; C2-C4-C5-C6 -89°; C5-C6-C7-O8 90°; C6-C7-O8-H18 -62°; hydrogen bond O8-H···O1 1.98 Å", "energy_above_the_lowest_kj_per_mol": 0.0}
{"conformer": "2", "shape": "O1-C2-O3-H12 1°; O1-C2-C4-C5 -77°; C2-C4-C5-C6 83°; C5-C6-C7-O8 -1°; C6-C7-O8-H18 -64°; hydrogen bond O8-H···O1 1.92 Å", "energy_above_the_lowest_kj_per_mol": 0.6}
{"conformer": "3", "shape": "O1-C2-O3-H12 1°; O1-C2-C4-C5 -99°; C2-C4-C5-C6 -102°; C5-C6-C7-O8 88°; C6-C7-O8-H18 -59°", "energy_above_the_lowest_kj_per_mol": 5.7}
{"conformer": "4", "shape": "O1-C2-O3-H12 178°; O1-C2-C4-C5 -106°; C2-C4-C5-C6 -104°; C5-C6-C7-O8 68°; C6-C7-O8-H18 71°; hydrogen bond O3-H···O8 1.82 Å", "energy_above_the_lowest_kj_per_mol": 8.4}
{"conformer": "5", "shape": "O1-C2-O3-H12 0°; O1-C2-C4-C5 4°; C2-C4-C5-C6 127°; C5-C6-C7-O8 114°; C6-C7-O8-H18 -57°", "energy_above_the_lowest_kj_per_mol": 10.3}